## Bonds broken and formed, computed (isolated molecules, 298.15 K, bond dissociation enthalpies in kJ/mol, ±2 kJ/mol)

CC(=O)CNC(=O)OCC#N + [H][H] (hydrogen) → CC#N (acetonitrile) + CC(=O)CNC(=O)O
Broken: C-O in CC(=O)CNC(=O)OCC#N 323, H-H in [H][H] (hydrogen) 435
Formed: C-H in CC#N (acetonitrile) 403, O-H in CC(=O)CNC(=O)O 462
ΔH = 758 - 865 = -107 kJ/mol

Cc1ccc([SiH3])o1 + N (ammonia) → N[SiH3] + Cc1ccco1 (2-methylfuran)
Broken: Si-C in Cc1ccc([SiH3])o1 449, N-H in N (ammonia) 449
Formed: Si-N in N[SiH3] 432, C-H in Cc1ccco1 (2-methylfuran) 501
ΔH = 898 - 933 = -35 kJ/mol